# Computed bonds broken and formed (gas phase, 298.15 K, bond dissociation enthalpies in kJ/mol, machine-learned potential, ±1.9 kJ/mol)

CCc1cc(S)ccn1 + CCl (chloromethane) → C (methane) + CC(Cl)c1cc(S)ccn1; broken H-C in CCc1cc(S)ccn1 367.5, C-Cl in CCl (chloromethane) 349.7; formed H-C in C (methane) 438.0, C-Cl in CC(Cl)c1cc(S)ccn1 304.0; ΔH 717.2 - 742.0 = -24.8 kJ/mol

CC(O)O + O (water) → CC(O)OO + [H][H] (hydrogen); broken O-H in CC(O)O 443.4, O-H in O (water) 496.4; formed O-O in CC(O)OO 186.6, H-H in [H][H] (hydrogen) 435.4; ΔH 939.8 - 622.0 = 317.8 kJ/mol